# Conformers (computed, isolated molecules, atoms numbered as in the SMILES, hydrogens last, machine-learned potential, ±0.1 kcal/mol)

## C=Cc1cc(C#N)cc(C(C)(C)[C@H](N)Cc2ccccc2)c1

| conformer | shape | ΔE (kcal/mol) |
| --- | --- | --- |
| 1 | C1-C2-C3-C4 -171°; C8-C9-C10-C11 -59°; C9-C10-C13-N14 -174°; C10-C13-N14-H35 73°; C10-C13-C15-C16 -167° | 0.00 |
| 2 | C1-C2-C3-C4 -8°; C8-C9-C10-C11 -58°; C9-C10-C13-N14 -174°; C10-C13-N14-H35 73°; C10-C13-C15-C16 -168° | 0.05 |
| 3 | C1-C2-C3-C4 -4°; C8-C9-C10-C11 3°; C9-C10-C13-N14 -173°; C10-C13-N14-H35 -171°; C10-C13-C15-C16 -169° | 0.08 |
| 4 | C1-C2-C3-C4 173°; C8-C9-C10-C11 173°; C9-C10-C13-N14 74°; C10-C13-N14-H35 73°; C10-C13-C15-C16 -171° | 0.55 |
| 5 | C1-C2-C3-C4 -176°; C8-C9-C10-C11 121°; C9-C10-C13-N14 -177°; C10-C13-N14-H35 165°; C10-C13-C15-C16 -171° | 0.76 |

## C=Cc1cc(/C(=N/OC(F)F)C(=O)OC)c2ocnc2n1

| conformer | shape | ΔE (kcal/mol) |
| --- | --- | --- |
| 1 | C1-C2-C3-C4 -180°; C4-C5-C6-N7 2°; C6-N7-O8-C9 -174°; N7-O8-C9-F10 80°; C5-C6-C12-O13 87° | 0.00 |
| 2 | C1-C2-C3-C4 179°; C4-C5-C6-N7 -12°; C6-N7-O8-C9 -173°; N7-O8-C9-F10 80°; C5-C6-C12-O13 -77° | 0.02 |
| 3 | C1-C2-C3-C4 -179°; C4-C5-C6-N7 -164°; C6-N7-O8-C9 174°; N7-O8-C9-F10 -81°; C5-C6-C12-O13 -76° | 0.15 |
| 4 | C1-C2-C3-C4 -179°; C4-C5-C6-N7 -171°; C6-N7-O8-C9 -170°; N7-O8-C9-F10 -161°; C5-C6-C12-O13 -75° | 0.24 |
| 5 | C1-C2-C3-C4 -180°; C4-C5-C6-N7 -163°; C6-N7-O8-C9 -179°; N7-O8-C9-F10 59°; C5-C6-C12-O13 -78° | 0.83 |

## C=Cc1cc(C(=O)CC(F)(F)F)c2nnc(S(C)(=O)=O)nc2c1

| conformer | shape | ΔE (kcal/mol) |
| --- | --- | --- |
| 1 | C1-C2-C3-C4 0°; C4-C5-C6-O7 -36°; C5-C6-C8-C9 -62°; C6-C8-C9-F10 -173°; N15-C16-S17-C18 3° | 0.00 |
| 2 | C1-C2-C3-C4 3°; C4-C5-C6-O7 -36°; C5-C6-C8-C9 -62°; C6-C8-C9-F10 -173°; N15-C16-S17-C18 -180° | 0.64 |
| 3 | C1-C2-C3-C4 -161°; C4-C5-C6-O7 -37°; C5-C6-C8-C9 -62°; C6-C8-C9-F10 68°; N15-C16-S17-C18 1° | 0.85 |
| 4 | C1-C2-C3-C4 1°; C4-C5-C6-O7 -27°; C5-C6-C8-C9 -162°; C6-C8-C9-F10 56°; N15-C16-S17-C18 -1° | 0.94 |
| 5 | C1-C2-C3-C4 -160°; C4-C5-C6-O7 -38°; C5-C6-C8-C9 -62°; C6-C8-C9-F10 -172°; N15-C16-S17-C18 179° | 1.42 |